Heats of reaction, computed (gas phase, 298.15 K, machine-learned potential, ±1.1 kcal/mol):

reaction: type, reaction enthalpy (kcal/mol), Gibbs energy of reaction (kcal/mol), log10 K
O=S(=O)(CC#Cc1ncc[nH]1)C1CCCOC1(Cl)C(F)F = O=S(=O)(CC#Cc1ncc[nH]1)C1=C(C(F)F)OCCC1 + Cl (hydrogen chloride): loss of hydrogen chloride, 9.6, -2.6, 1.9
O=S(=O)(CC#Cc1ncc[nH]1)C1CCCOC1(Cl)C(F)F + O[N+](=O)[O-] (nitric acid) = O=[N+]([O-])c1c[nH]c(C#CCS(=O)(=O)C2CCCOC2(Cl)C(F)F)n1 + O (water): nitration of the aromatic ring with nitric acid, -24.4, -23.0, 16.9
O=S(=O)(CC12CCCC1CCC2)c1ccccn1 + C (methane) = CC12CCCC1CCC2 + CS(=O)(=O)c1ccccn1 (2-methylsulfonylpyridine): exchange of groups with methane, 2.9, -0.4, 0.3
O=S(=O)(CC12CCCC1CCC2)c1ccccn1 + O[N+](=O)[O-] (nitric acid) = O=[N+]([O-])c1ccc(S(=O)(=O)CC23CCCC2CCC3)nc1 + O (water): nitration of the aromatic ring with nitric acid, -26.6, -24.9, 18.3
O=S(=O)(CC1Cc2nncnc2SC1O)Nc1ccncc1 = O=C1Sc2ncnnc2CC1CS(=O)(=O)Nc1ccncc1 + [H][H] (hydrogen): loss of hydrogen from the alcohol, 13.7, 4.7, -3.4
O=S(=O)(CC1Cc2nncnc2SC1O)Nc1ccncc1 + ClCl (chlorine) = O=S(=O)(CC1Cc2nnc(Cl)nc2SC1O)Nc1ccncc1 + Cl (hydrogen chloride): chlorination of the aromatic ring, -25.8, -25.7, 18.9
O=S(=O)(CC=Nc1ccccc1)C1CS1 + [H][H] (hydrogen) = O=S(=O)(CCNc1ccccc1)C1CS1: hydrogenation of the C=N bond, -23.4, -14.4, 10.6
O=S(=O)(CC=Nc1ccccc1)C1CS1 + OO (hydrogen peroxide) = O=S1CC1S(=O)(=O)CC=Nc1ccccc1 + O (water): oxidation of the sulfur atom with hydrogen peroxide, -49.4, -48.2, 35.3
O=S(=O)(CCO)C1CC1 + C (methane) = CCS(=O)(=O)C1CC1 + CO (methanol): exchange of groups with methane, 6.8, 4.1, -3.0
O=S(=O)(CCO)C1CC1 + C (methane) = CCO (ethanol) + CS(=O)(=O)C1CC1 (methylsulfonylcyclopropane): exchange of groups with methane, 4.5, 1.8, -1.3
O=S(=O)(CS(=O)(=O)c1ccnnn1)Nc1ccccc1 + ClCl (chlorine) = O=S(=O)(CS(=O)(=O)c1ccnnn1)Nc1ccccc1Cl + Cl (hydrogen chloride): chlorination of the aromatic ring, -26.8, -25.7, 18.8
O=S(=O)(CS(=O)(=O)c1ccnnn1)Nc1ccccc1 + O[N+](=O)[O-] (nitric acid) = O=[N+]([O-])c1ccc(NS(=O)(=O)CS(=O)(=O)c2ccnnn2)cc1 + O (water): nitration of the aromatic ring with nitric acid, -29.1, -27.3, 20.0